Conformers (calculated, isolated molecules, atoms numbered as in the SMILES, hydrogens last, ±0.1 kcal/mol)

C=C[C@H](C[C@@H](C=C)c1ccc(OC)cc1)C(N)=O:

| conformer | shape | relative energy (kcal/mol) |
| --- | --- | --- |
| 1 | C1-C2-C3-C4 -115°; C2-C3-C4-C5 179°; C3-C4-C5-C6 176°; C4-C5-C6-C7 130°; C4-C5-C8-C9 125° | 0.00 |
| 2 | C1-C2-C3-C4 -116°; C2-C3-C4-C5 178°; C3-C4-C5-C6 179°; C4-C5-C6-C7 3°; C4-C5-C8-C9 -66° | 0.27 |
| 3 | C1-C2-C3-C4 -113°; C2-C3-C4-C5 -180°; C3-C4-C5-C6 -179°; C4-C5-C6-C7 -113°; C4-C5-C8-C9 -51° | 0.31 |
| 4 | C1-C2-C3-C4 -124°; C2-C3-C4-C5 66°; C3-C4-C5-C6 63°; C4-C5-C6-C7 -119°; C4-C5-C8-C9 -55° | 1.00 |
| 5 | C1-C2-C3-C4 112°; C2-C3-C4-C5 175°; C3-C4-C5-C6 180°; C4-C5-C6-C7 -112°; C4-C5-C8-C9 -62° | 1.33 |

C=C[C@H](C[C@@H](C=C)c1ccc(OC)cc1)OC:

| conformer | shape | relative energy (kcal/mol) |
| --- | --- | --- |
| 1 | C1-C2-C3-C4 -117°; C2-C3-C4-C5 -178°; C3-C4-C5-C6 -180°; C4-C5-C6-C7 3°; C4-C5-C8-C9 -74° | 0.00 |
| 2 | C1-C2-C3-C4 -118°; C2-C3-C4-C5 -177°; C3-C4-C5-C6 -179°; C4-C5-C6-C7 -113°; C4-C5-C8-C9 -65° | 0.50 |
| 3 | C1-C2-C3-C4 -117°; C2-C3-C4-C5 69°; C3-C4-C5-C6 70°; C4-C5-C6-C7 11°; C4-C5-C8-C9 -72° | 2.08 |
| 4 | C1-C2-C3-C4 110°; C2-C3-C4-C5 156°; C3-C4-C5-C6 51°; C4-C5-C6-C7 -120°; C4-C5-C8-C9 -58° | 2.99 |

C=C[C@H](C[C@@H](C=C)c1ccccc1)C(=O)O:

| conformer | shape | relative energy (kcal/mol) |
| --- | --- | --- |
| 1 | C1-C2-C3-C4 -120°; C2-C3-C4-C5 177°; C3-C4-C5-C6 175°; C4-C5-C6-C7 3°; C4-C5-C8-C9 -74° | 0.00 |
| 2 | C1-C2-C3-C4 -122°; C2-C3-C4-C5 179°; C3-C4-C5-C6 178°; C4-C5-C6-C7 -113°; C4-C5-C8-C9 -64° | 0.20 |
| 3 | C1-C2-C3-C4 107°; C2-C3-C4-C5 172°; C3-C4-C5-C6 178°; C4-C5-C6-C7 1°; C4-C5-C8-C9 -70° | 0.54 |
| 4 | C1-C2-C3-C4 -121°; C2-C3-C4-C5 165°; C3-C4-C5-C6 62°; C4-C5-C6-C7 -116°; C4-C5-C8-C9 -59° | 0.90 |
| 5 | C1-C2-C3-C4 -123°; C2-C3-C4-C5 155°; C3-C4-C5-C6 -72°; C4-C5-C6-C7 -3°; C4-C5-C8-C9 -98° | 1.32 |

C=C[C@@H](C[C@@H](C=C)C(=O)O)c1ccccc1:

| conformer | shape | relative energy (kcal/mol) |
| --- | --- | --- |
| 1 | C1-C2-C3-C4 -127°; C2-C3-C4-C5 -175°; C3-C4-C5-C6 63°; C4-C5-C6-C7 -113°; C4-C5-C8-O9 -93° | 0.00 |
| 2 | C1-C2-C3-C4 -3°; C2-C3-C4-C5 -177°; C3-C4-C5-C6 64°; C4-C5-C6-C7 -120°; C4-C5-C8-O9 -78° | 0.17 |
| 3 | C1-C2-C3-C4 114°; C2-C3-C4-C5 -178°; C3-C4-C5-C6 64°; C4-C5-C6-C7 -121°; C4-C5-C8-O9 106° | 0.55 |
| 4 | C1-C2-C3-C4 115°; C2-C3-C4-C5 -62°; C3-C4-C5-C6 178°; C4-C5-C6-C7 -121°; C4-C5-C8-O9 -37° | 0.66 |